**Calculated proton affinities (isolated molecules, 298.15 K, ±0.5 kcal/mol)**

**CP(C)CC(=O)NO**

ion formed: atom; proton affinity (kcal/mol)
C[PH+](C)CC(=O)NO: P; 227.3
CP(C)CC(=[OH+])NO: O; 210.3

**CS(=O)(=O)CC(=O)NO**

CS(=O)(=O)CC(=[OH+])NO: O; 200.5

**CS(=O)CC(=O)NO**

CS(=[OH+])CC(=O)NO: O; 209.3
CS(=O)CC(=[OH+])NO: O; 207.1